## Calculated bond dissociation enthalpy by substituent (isolated molecules, 298.15 K, ±0.5 kcal/mol)

substituent: molecule; product; bond dissociation enthalpy (kcal/mol)
- acetamido: CC(=O)NC1C=C(Br)C1; CC(=O)NC1[C]=C(Br)C1 + [H]; 114.2
- propynyl: CC#CC1C=C(Br)C1; CC#CC1[C]=C(Br)C1 + [H]; 114.8
- H: BrC1=CCC1; BrC1=[C]CC1 + [H]; 114.2
- isopropenyl: C=C(C)C1C=C(Br)C1; C=C(C)C1[C]=C(Br)C1 + [H]; 114.0
- 2-hydroxyethyl: OCCC1C=C(Br)C1; OCCC1[C]=C(Br)C1 + [H]; 113.7